Enthalpies of isomers, calculated (isolated molecules, 298.15 K):

C8H14N2O4 (±3 kJ/mol)

isomer	enthalpy above the lowest of these (kJ/mol)
CO/C(CNC(C)=O)=N/COC(C)=O	72.1
CC(=O)NCN(C)C(=O)COC(C)=O	0.0

C8H12F3NO (±1 kJ/mol)

isomer	enthalpy above the lowest of these (kJ/mol)
CN(C)[C@H]1CC[C@@H](C(F)(F)F)C1=O	1.7
CN(C)[C@H]1CC[C@H](C(F)(F)F)C1=O	0.0

C8H12N4OS (±1 kJ/mol)

isomer	enthalpy above the lowest of these (kJ/mol)
CS/C(=N\c1nnon1)C1CCCC1	15.1
CS/C(=N/c1nnon1)C1CCCC1	0.0

C10H19NO2S2 (±1 kJ/mol)

isomer	enthalpy above the lowest of these (kJ/mol)
CS(=O)(=O)[C@H]1CNC[C@@H]2CCCCS[C@H]21	16.0
CS(=O)(=O)[C@H]1CNC[C@H]2CCCCS[C@@H]21	2.5
CS(=O)(=O)[C@H]1CNC[C@@H]2CCCCS[C@@H]21	0.8
CS(=O)(=O)[C@H]1CNC[C@H]2CCCCS[C@H]21	0.0

C10H13FN2O2 (±1 kJ/mol)

isomer	enthalpy above the lowest of these (kJ/mol)
COc1cc(F)cc(/C(CN)=N/O)c1C	3.7
COc1cc(F)cc(/C(CN)=N\O)c1C	0.0

C9H10ClN (±0.9 kJ/mol)

isomer	enthalpy above the lowest of these (kJ/mol)
C/C=N\Cc1ccc(Cl)cc1	12.9
C/C=N/Cc1ccc(Cl)cc1	0.0

C13H17N5O4Si (±4 kJ/mol)

isomer	enthalpy above the lowest of these (kJ/mol)
COC(=O)c1ncnc(C(=O)NCc2oncc2[Si](C)(C)C)n1	61.4
C[Si](C)(C)[C@H]1Cc2nncnc2N[C@H]1Oc1ncc(C(=O)O)o1	0.0

C4H4N2O3 (±0.8 kJ/mol)

isomer	enthalpy above the lowest of these (kJ/mol)
C#CC/C(=N/O)[N+](=O)[O-]	4.8
C#CC/C(=N\O)[N+](=O)[O-]	0.0